**Heats of reaction (computed, gas phase, 298.15 K, from a machine-learned potential, ±2 kJ/mol)**

reaction	reaction enthalpy (kJ/mol)
CC(S)(Cl)N=O + hydrogen chloride, Cl = CC(S)N=O + chlorine, ClCl	117.2
O=NC(S)CCl + hydrogen chloride, Cl = CC(S)N=O + chlorine, ClCl	109.4
ethane, CC + O=NCS = CC(S)N=O + methane, C	-27.2